Computed positions (Å), a molecule relaxed and distorted. Atoms in the order of the SMILES, hydrogens last

**C#CC/C=C/C(=O)O**

2141 meV higher:
atom,x (Å),y (Å),z (Å)
C1,2.310,-0.096,1.885
C2,1.309,-0.597,1.685
C3,0.009,-1.313,1.229
C4,-0.637,-0.635,0.068
C5,-0.249,0.372,-0.705
C6,-1.011,1.014,-1.595
O7,-2.164,0.499,-2.070
O8,-0.388,2.143,-2.227
H9,3.314,0.306,2.211
H10,-0.595,-1.236,2.074
H11,0.292,-2.409,0.929
H12,-1.653,-1.040,-0.250
H13,0.707,0.913,-0.347
H14,-0.966,2.341,-3.025

Relaxed:
atom,x (Å),y (Å),z (Å)
C1,2.310,-0.191,1.933
C2,1.270,-0.707,1.615
C3,0.010,-1.324,1.213
C4,-0.681,-0.643,0.070
C5,-0.232,0.435,-0.574
C6,-1.021,1.000,-1.685
O7,-2.076,0.583,-2.092
O8,-0.412,2.079,-2.220
H9,3.229,0.257,2.221
H10,-0.671,-1.349,2.067
H11,0.187,-2.368,0.944
H12,-1.622,-1.074,-0.249
H13,0.698,0.917,-0.311
H14,-0.988,2.385,-2.932